Reaction energies (calculated, gas phase, 298.15 K, from a machine-learned potential, ±3 kJ/mol)

reaction                                                                                  heat of reaction (kJ/mol)
COC(=O)N1CC(CN)CC1=O + water, O ⇌ methanol, CO + NCC1CC(=O)N(C(=O)O)C1                    -8
COC(=O)N1CC(CN)CC1=O + chlorine, ClCl ⇌ COC(=O)N1CC(CN)C(Cl)C1=O + hydrogen chloride, Cl  -113